Conformers, computed (isolated molecules, atoms numbered as in the SMILES, hydrogens last, from a machine-learned potential, ±0.004 eV)

C1CSC[C@@H](CN[C@@H]2c3nsnc3C[C@@H]3CCC[C@@H]32)C1:

conformer: shape | ΔE (eV)
- 1: C4-C5-C6-N7 -63°; C5-C6-N7-C8 -93°; C6-N7-C8-C9 -152°; C6 on C5 equatorial | 0.000
- 2: C4-C5-C6-N7 64°; C5-C6-N7-C8 -175°; C6-N7-C8-C9 -161°; C6 on C5 equatorial | 0.005
- 3: C4-C5-C6-N7 -69°; C5-C6-N7-C8 175°; C6-N7-C8-C9 -76°; C6 on C5 equatorial | 0.008
- 4: C4-C5-C6-N7 -173°; C5-C6-N7-C8 179°; C6-N7-C8-C9 -79°; C6 on C5 equatorial | 0.063
- 5: C4-C5-C6-N7 -62°; C5-C6-N7-C8 -84°; C6-N7-C8-C9 -76°; C6 on C5 equatorial | 0.077

C1CSC[C@@H](CN[C@@H]2c3nsnc3C[C@@H]3CCC[C@H]32)C1:

- 1: C4-C5-C6-N7 62°; C5-C6-N7-C8 154°; C6-N7-C8-C9 50°; C6 on C5 equatorial | 0.000
- 2: C4-C5-C6-N7 -59°; C5-C6-N7-C8 97°; C6-N7-C8-C9 -147°; C6 on C5 axial | 0.020
- 3: C4-C5-C6-N7 -57°; C5-C6-N7-C8 -49°; C6-N7-C8-C9 -72°; C6 on C5 equatorial | 0.023
- 4: C4-C5-C6-N7 -175°; C5-C6-N7-C8 177°; C6-N7-C8-C9 -82°; C6 on C5 equatorial | 0.042
- 5: C4-C5-C6-N7 -177°; C5-C6-N7-C8 174°; C6-N7-C8-C9 -84°; C6 on C5 axial | 0.081

C1CSC[C@@H](CN[C@@H]2c3nsnc3C[C@H]3CCC[C@@H]32)C1:

- 1: C4-C5-C6-N7 -62°; C5-C6-N7-C8 -81°; C6-N7-C8-C9 -72°; C6 on C5 equatorial | 0.000
- 2: C4-C5-C6-N7 -171°; C5-C6-N7-C8 -178°; C6-N7-C8-C9 -141°; C6 on C5 equatorial | 0.017
- 3: C4-C5-C6-N7 -65°; C5-C6-N7-C8 -177°; C6-N7-C8-C9 -74°; C6 on C5 equatorial | 0.025
- 4: C4-C5-C6-N7 64°; C5-C6-N7-C8 -174°; C6-N7-C8-C9 -144°; C6 on C5 equatorial | 0.025
- 5: C4-C5-C6-N7 -58°; C5-C6-N7-C8 -76°; C6-N7-C8-C9 75°; C6 on C5 equatorial | 0.128

C1CSC[C@@H](CN[C@@H]2c3nsnc3C[C@H]3CCC[C@H]32)C1:

- 1: C4-C5-C6-N7 -57°; C5-C6-N7-C8 -67°; C6-N7-C8-C9 -51°; C6 on C5 equatorial | 0.000
- 2: C4-C5-C6-N7 -173°; C5-C6-N7-C8 177°; C6-N7-C8-C9 -165°; C6 on C5 equatorial | 0.017
- 3: C4-C5-C6-N7 -175°; C5-C6-N7-C8 -180°; C6-N7-C8-C9 -62°; C6 on C5 equatorial | 0.032
- 4: C4-C5-C6-N7 -65°; C5-C6-N7-C8 -176°; C6-N7-C8-C9 -60°; C6 on C5 equatorial | 0.032
- 5: C4-C5-C6-N7 -167°; C5-C6-N7-C8 -165°; C6-N7-C8-C9 61°; C6 on C5 axial | 0.067